# Computed electron affinities of radicals (gas phase, 298.15 K, machine-learned potential, ±2 kJ/mol)

radical: anion, electron affinity (kJ/mol)
CCC([NH])CS(C)(=O)=O: CCC([NH-])CS(C)(=O)=O, 166
CCC(N)[CH]S(C)(=O)=O: CCC(N)[CH-]S(C)(=O)=O, 205
[CH2]S(=O)(=O)CC(N)CC: [CH2-]S(=O)(=O)CC(N)CC, 227
CCC([NH])O: CCC([NH-])O, 134
CCC(N)[O]: CCC(N)[O-], 206